**Enthalpies of isomers of C7H11NOS (calculated, gas phase, 298.15 K, ±0.8 kJ/mol)**

isomer                       ΔH relative to the lowest isomer listed (kJ/mol)
CS[C@@H]1C(=O)N[C@@H]1C1CC1  3.4
CS[C@@H]1C(=O)N[C@H]1C1CC1   0.0